Calculated bond dissociation enthalpies of C=C(C)C=C=CCCOC (gas phase, 298.15 K, from a machine-learned potential, ±0.5 kcal/mol):

bond: radicals formed | bond dissociation enthalpy (kcal/mol)
C-H: [CH]=C(C)C=C=CCCOC + hydrogen atom, [H] | 112.7
C-C: C=[C]C=C=CCCOC + methyl radical, [CH3] | 101.8
C-H: [CH2]OCCC=C=CC(=C)C + hydrogen atom, [H] | 96.3
C-H: C=C(C)C=C=CC[CH]OC + hydrogen atom, [H] | 95.1
C-C: C=[C]C + [CH]=C=CCCOC | 92.3
C-H: [CH2]C(=C)C=C=CCCOC + hydrogen atom, [H] | 90.2
C-H: C=C(C)C=C=C[CH]COC + hydrogen atom, [H] | 87.7
C-H: C=C(C)[C]=C=CCCOC + hydrogen atom, [H] | 87.5
C-O: [CH2]CC=C=CC(=C)C + methoxy radical, C[O] | 86.2
C-O: C=C(C)C=C=CCC[O] + methyl radical, [CH3] | 84.0
C-H: C=C(C)C=C=[C]CCOC + hydrogen atom, [H] | 81.8
C-C: [CH2]C=C=CC(=C)C + [CH2]OC | 74.3
C-C: [CH]=C=CC(=C)C + [CH2]COC | 74.2